Computed conformers (isolated molecules, atoms numbered as in the SMILES, hydrogens last, ±0.4 kJ/mol):

**O=Cc1ccnc(CO)n1**

conformer: shape | ΔE (kJ/mol)
1: O1-C2-C3-C4 0°; N6-C7-C8-O9 0°; C7-C8-O9-H16 1°; hydrogen bond O9-H···N6 2.03 Å | 0.00
2: O1-C2-C3-C4 1°; N6-C7-C8-O9 -180°; C7-C8-O9-H16 -1°; hydrogen bond O9-H···N10 2.04 Å | 1.14
3: O1-C2-C3-C4 -180°; N6-C7-C8-O9 -180°; C7-C8-O9-H16 -1°; hydrogen bond O9-H···N10 2.03 Å | 15.18
4: O1-C2-C3-C4 -180°; N6-C7-C8-O9 0°; C7-C8-O9-H16 1°; hydrogen bond O9-H···N6 2.03 Å | 17.92
5: O1-C2-C3-C4 1°; N6-C7-C8-O9 99°; C7-C8-O9-H16 177° | 19.77

**O=Cc1ccnc(Cl)n1**

1: O1-C2-C3-C4 -1° | 0.00
2: O1-C2-C3-C4 180° | 18.21

**O=Cc1ccnc(F)n1**

1: O1-C2-C3-C4 0° | 0.00
2: O1-C2-C3-C4 -179° | 17.52

**O=Cc1ccnc(O)n1**

1: O1-C2-C3-C4 0°; N6-C7-O8-H13 0° | 0.00
2: O1-C2-C3-C4 0°; N6-C7-O8-H13 180° | 1.49
3: O1-C2-C3-C4 -180°; N6-C7-O8-H13 -180° | 15.31
4: O1-C2-C3-C4 -179°; N6-C7-O8-H13 0° | 18.18

**O=[N+]([O-])c1ccnc(Cc2ccccc2)n1**

1: O1-N2-C4-C5 -1°; N7-C8-C9-C10 95°; C8-C9-C10-C11 79° | 0.00
2: O1-N2-C4-C5 -171°; N7-C8-C9-C10 93°; C8-C9-C10-C11 -97° | 0.06
3: O1-N2-C4-C5 7°; N7-C8-C9-C10 -92°; C8-C9-C10-C11 91° | 0.10
4: O1-N2-C4-C5 177°; N7-C8-C9-C10 85°; C8-C9-C10-C11 84° | 0.25

**O=[N+]([O-])c1ccnc(S)n1**

1: O1-N2-C4-C5 -1°; N7-C8-S9-H13 -180° | 0.00
2: O1-N2-C4-C5 1°; N7-C8-S9-H13 0° | 0.90